**Calculated enthalpies of homolysis of OCC(O)COC(F)(F)F (isolated molecules, 298.15 K, machine-learned potential, ±0.5 kcal/mol)**

bond: radicals formed; enthalpy of homolysis (kcal/mol)
C-O: [OH] + [CH2]C(O)COC(F)(F)F; 95.6
C-C: [CH2]O + O[CH]COC(F)(F)F; 85.3
C-O: OC[CH]COC(F)(F)F + [OH]; 98.0
C-C: O[CH]CO + [CH2]OC(F)(F)F; 87.2
C-O: [CH2]C(O)CO + [O]C(F)(F)F; 99.0
C-O: [O]CC(O)CO + F[C](F)F; 103.1
C-F: OCC(O)CO[C](F)F + [F]; 128.2
O-H: [O]CC(O)COC(F)(F)F + [H]; 106.5
C-H: O[CH]C(O)COC(F)(F)F + [H]; 94.9
C-H: OC[C](O)COC(F)(F)F + [H]; 94.8
O-H: [O]C(CO)COC(F)(F)F + [H]; 108.0
C-H: OCC(O)[CH]OC(F)(F)F + [H]; 100.0